Conformers, computed (isolated molecules, atoms numbered as in the SMILES, hydrogens last, from a machine-learned potential, ±0.1 kcal/mol)

C#COC(=O)N1CSCC[C@H]1O[C@@]1(O)C[C@@H]1S:

conformer	shape	energy above the lowest (kcal/mol)
1	C2-O3-C4-O5 3°; O3-C4-N6-C7 14°; C10-C11-O12-C13 -164°; C11-O12-C13-O14 54°; O12-C13-O14-H26 -92°; hydrogen bond O14-H···O5 2.07 Å	0.00
2	C2-O3-C4-O5 1°; O3-C4-N6-C7 11°; C10-C11-O12-C13 -174°; C11-O12-C13-O14 -82°; O12-C13-O14-H26 -140°	2.98
3	C2-O3-C4-O5 2°; O3-C4-N6-C7 -2°; C10-C11-O12-C13 -173°; C11-O12-C13-O14 56°; O12-C13-O14-H26 -86°; hydrogen bond O14-H···O5 1.93 Å	3.13
4	C2-O3-C4-O5 3°; O3-C4-N6-C7 -4°; C10-C11-O12-C13 177°; C11-O12-C13-O14 60°; O12-C13-O14-H26 -78°; hydrogen bond O14-H···O5 1.84 Å	4.28

C#COC(=O)c1c(C(F)(F)F)cnc(Cl)c1S:

conformer	shape	energy above the lowest (kcal/mol)
1	C2-O3-C4-O5 -4°; O3-C4-C6-C7 -57°; C6-C7-C8-F9 -153°; C14-C16-S17-H20 -166°	0.00
2	C2-O3-C4-O5 2°; O3-C4-C6-C7 -116°; C6-C7-C8-F9 -80°; C14-C16-S17-H20 -23°	0.73
3	C2-O3-C4-O5 0°; O3-C4-C6-C7 104°; C6-C7-C8-F9 -161°; C14-C16-S17-H20 174°	1.07
4	C2-O3-C4-O5 -177°; O3-C4-C6-C7 -100°; C6-C7-C8-F9 161°; C14-C16-S17-H20 -171°	2.49
5	C2-O3-C4-O5 -178°; O3-C4-C6-C7 -99°; C6-C7-C8-F9 158°; C14-C16-S17-H20 27°	2.66

C#COC(=O)c1c(F)ccc(SC)c1S:

conformer	shape	energy above the lowest (kcal/mol)
1	C2-O3-C4-O5 -3°; O3-C4-C6-C7 -41°; C10-C11-S12-C13 -106°; C11-C14-S15-H22 15°	0.00
2	C2-O3-C4-O5 -3°; O3-C4-C6-C7 -45°; C10-C11-S12-C13 -101°; C11-C14-S15-H22 -165°	0.46
3	C2-O3-C4-O5 -4°; O3-C4-C6-C7 -39°; C10-C11-S12-C13 98°; C11-C14-S15-H22 1°	0.83
4	C2-O3-C4-O5 4°; O3-C4-C6-C7 -129°; C10-C11-S12-C13 107°; C11-C14-S15-H22 -17°	0.83

C#COC(=O)c1c(O)nnn1CO:

conformer	shape	energy above the lowest (kcal/mol)
1	C2-O3-C4-O5 -1°; O3-C4-C6-C7 -6°; C6-C7-O8-H15 -179°; N10-N11-C12-O13 -113°; N11-C12-O13-H18 -78°; hydrogen bond O13-H···O5 2.06 Å	0.00
2	C2-O3-C4-O5 1°; O3-C4-C6-C7 4°; C6-C7-O8-H15 -1°; N10-N11-C12-O13 114°; N11-C12-O13-H18 79°; hydrogen bond O13-H···O5 2.10 Å	0.75
3	C2-O3-C4-O5 -1°; O3-C4-C6-C7 178°; C6-C7-O8-H15 2°; N10-N11-C12-O13 98°; N11-C12-O13-H18 -72°; hydrogen bond O8-H···O5 2.08 Å	2.07

C#COC(=O)c1cc(S)c2c(c1)O[C@H](S)C2:

conformer	shape	energy above the lowest (kcal/mol)
1	C2-O3-C4-O5 0°; O3-C4-C6-C7 180°; C7-C8-S9-H19 1°; O13-C14-S15-H22 62°	0.00
2	C2-O3-C4-O5 0°; O3-C4-C6-C7 0°; C7-C8-S9-H19 1°; O13-C14-S15-H22 62°	0.11
3	C2-O3-C4-O5 0°; O3-C4-C6-C7 180°; C7-C8-S9-H19 2°; O13-C14-S15-H22 -73°	0.48
4	C2-O3-C4-O5 0°; O3-C4-C6-C7 0°; C7-C8-S9-H19 2°; O13-C14-S15-H22 -74°	0.62
5	C2-O3-C4-O5 0°; O3-C4-C6-C7 -180°; C7-C8-S9-H19 1°; O13-C14-S15-H22 -72°	1.30

C#COC(=O)c1cnc([C@H](C)N(C)C)nn1:

conformer	shape	energy above the lowest (kcal/mol)
1	C2-O3-C4-O5 0°; O3-C4-C6-C7 -179°; N8-C9-C10-C11 45°; C9-C10-N12-C13 63°	0.00
2	C2-O3-C4-O5 0°; O3-C4-C6-C7 -179°; N8-C9-C10-C11 -144°; C9-C10-N12-C13 80°	1.24
3	C2-O3-C4-O5 0°; O3-C4-C6-C7 -179°; N8-C9-C10-C11 44°; C9-C10-N12-C13 -153°	1.46
4	C2-O3-C4-O5 -1°; O3-C4-C6-C7 1°; N8-C9-C10-C11 -139°; C9-C10-N12-C13 -65°	1.47
5	C2-O3-C4-O5 -1°; O3-C4-C6-C7 2°; N8-C9-C10-C11 -146°; C9-C10-N12-C13 79°	2.48